Calculated conformers (gas phase, atoms numbered as in the SMILES, hydrogens last, from a machine-learned potential, ±0.1 kcal/mol)

NC/C=C/[C@H]1C[C@@H]1c1ccc(F)cc1

conformer: shape, relative energy (kcal/mol)
- 1: H15-N1-C2-C3 -64°; N1-C2-C3-C4 -117°; C3-C4-C5-C6 18°; C6-C7-C8-C9 149°, 0.00
- 2: H15-N1-C2-C3 -60°; N1-C2-C3-C4 0°; C3-C4-C5-C6 20°; C6-C7-C8-C9 -31°, 0.09
- 3: H15-N1-C2-C3 65°; N1-C2-C3-C4 117°; C3-C4-C5-C6 -95°; C6-C7-C8-C9 147°, 0.47
- 4: H15-N1-C2-C3 67°; N1-C2-C3-C4 -122°; C3-C4-C5-C6 -93°; C6-C7-C8-C9 38°, 0.84
- 5: H15-N1-C2-C3 -53°; N1-C2-C3-C4 116°; C3-C4-C5-C6 22°; C6-C7-C8-C9 -122°, 1.00

NC/C=C\[C@H]1C[C@H]1c1ccc(F)cc1

- 1: H15-N1-C2-C3 -58°; N1-C2-C3-C4 122°; C3-C4-C5-C6 -141°; C6-C7-C8-C9 -162°, 0.00
- 2: H15-N1-C2-C3 -64°; N1-C2-C3-C4 -117°; C3-C4-C5-C6 149°; C6-C7-C8-C9 142°, 0.54
- 3: H15-N1-C2-C3 64°; N1-C2-C3-C4 -125°; C3-C4-C5-C6 149°; C6-C7-C8-C9 140°, 0.64
- 4: H15-N1-C2-C3 178°; N1-C2-C3-C4 126°; C3-C4-C5-C6 143°; C6-C7-C8-C9 -29°, 0.73
- 5: H15-N1-C2-C3 54°; N1-C2-C3-C4 -123°; C3-C4-C5-C6 -137°; C6-C7-C8-C9 22°, 1.66

CC(=O)CNC(=O)NCS(C)(=O)=O

- 1: C1-C2-C4-N5 -167°; C2-C4-N5-C6 67°; C4-N5-C6-O7 16°; N5-C6-N8-C9 168°; C6-N8-C9-S10 -96°, 0.00
- 2: C1-C2-C4-N5 -175°; C2-C4-N5-C6 -159°; C4-N5-C6-O7 -10°; N5-C6-N8-C9 169°; C6-N8-C9-S10 -92°, 0.32
- 3: C1-C2-C4-N5 178°; C2-C4-N5-C6 163°; C4-N5-C6-O7 -167°; N5-C6-N8-C9 169°; C6-N8-C9-S10 -91°, 2.49

N#CC[C@H](CN)c1ccc(F)cc1

- 1: C2-C3-C4-C5 -66°; C3-C4-C5-N6 -62°; C4-C5-N6-H19 163°; C3-C4-C7-C8 -142°, 0.00
- 2: C2-C3-C4-C5 61°; C3-C4-C5-N6 60°; C4-C5-N6-H19 78°; C3-C4-C7-C8 -102°, 0.24
- 3: C2-C3-C4-C5 -180°; C3-C4-C5-N6 -62°; C4-C5-N6-H19 168°; C3-C4-C7-C8 39°, 0.73
- 4: C2-C3-C4-C5 -52°; C3-C4-C5-N6 -47°; C4-C5-N6-H19 90°; C3-C4-C7-C8 -114°, 1.02
- 5: C2-C3-C4-C5 61°; C3-C4-C5-N6 176°; C4-C5-N6-H19 -59°; C3-C4-C7-C8 79°, 1.17

CS[C@H]1CN(C)C[C@H]1CN

- 1: C1-S2-C3-C4 66°; C7-C8-C9-N10 -169°; C8-C9-N10-H25 171°, 0.00
- 2: C1-S2-C3-C4 65°; C7-C8-C9-N10 -171°; C8-C9-N10-H25 -61°, 0.25
- 3: C1-S2-C3-C4 158°; C7-C8-C9-N10 -58°; C8-C9-N10-H25 177°, 0.47
- 4: C1-S2-C3-C4 -53°; C7-C8-C9-N10 -176°; C8-C9-N10-H25 166°, 0.57
- 5: C1-S2-C3-C4 170°; C7-C8-C9-N10 61°; C8-C9-N10-H25 75°, 0.70

CS[C@H]1CN(C)C[C@@H]1CN

- 1: C1-S2-C3-C4 170°; C7-C8-C9-N10 -178°; C8-C9-N10-H25 -71°, 0.00
- 2: C1-S2-C3-C4 172°; C7-C8-C9-N10 -66°; C8-C9-N10-H25 167°, 0.25
- 3: C1-S2-C3-C4 63°; C7-C8-C9-N10 -178°; C8-C9-N10-H25 57°, 0.45
- 4: C1-S2-C3-C4 65°; C7-C8-C9-N10 -66°; C8-C9-N10-H25 167°, 0.51
- 5: C1-S2-C3-C4 170°; C7-C8-C9-N10 178°; C8-C9-N10-H25 -173°, 0.66